**Effects of one substituent, computed (isolated molecules, 298.15 K, ±0.5 kcal/mol)**

**Deprotonation enthalpy**

{"substituent": "acetyl", "molecule": "CC(=O)CC(=O)CF", "product": "CC(=O)[CH-]C(=O)CF", "deprotonation_enthalpy_kcal_per_mol": 335.8}
{"substituent": "bromo", "molecule": "O=C(CF)CBr", "product": "O=C([CH-]Br)CF", "deprotonation_enthalpy_kcal_per_mol": 348.4}
{"substituent": "mercapto", "molecule": "O=C(CF)CS", "product": "O=C([CH-]S)CF", "deprotonation_enthalpy_kcal_per_mol": 349.5}
{"substituent": "aminomethyl", "molecule": "NCCC(=O)CF", "product": "NC[CH-]C(=O)CF", "deprotonation_enthalpy_kcal_per_mol": 355.1}
{"substituent": "hydroxy", "molecule": "O=C(CO)CF", "product": "O=C([CH-]O)CF", "deprotonation_enthalpy_kcal_per_mol": 355.2}
{"substituent": "tert-butyl", "molecule": "CC(C)(C)CC(=O)CF", "product": "CC(C)(C)[CH-]C(=O)CF", "deprotonation_enthalpy_kcal_per_mol": 356.7}
{"substituent": "methoxy", "molecule": "COCC(=O)CF", "product": "CO[CH-]C(=O)CF", "deprotonation_enthalpy_kcal_per_mol": 357.3}
{"substituent": "H", "molecule": "CC(=O)CF", "product": "[CH2-]C(=O)CF", "deprotonation_enthalpy_kcal_per_mol": 361.5}

**Proton affinity**

{"substituent": "trifluoromethyl", "molecule": "CC(=O)c1cc(C(F)(F)F)on1", "product": "CC(=O)c1cc(C(F)(F)F)o[nH+]1", "proton_affinity_kcal_per_mol": 191.0}
{"substituent": "mercapto", "molecule": "CC(=O)c1cc(S)on1", "product": "CC(=O)c1cc(S)o[nH+]1", "proton_affinity_kcal_per_mol": 203.1}
{"substituent": "hydroxy", "molecule": "CC(=O)c1cc(O)on1", "product": "CC(=O)c1cc(O)o[nH+]1", "proton_affinity_kcal_per_mol": 203.5}
{"substituent": "methyl", "molecule": "CC(=O)c1cc(C)on1", "product": "CC(=O)c1cc(C)o[nH+]1", "proton_affinity_kcal_per_mol": 205.5}
{"substituent": "2-oxopropyl", "molecule": "CC(=O)Cc1cc(C(C)=O)no1", "product": "CC(=O)Cc1cc(C(C)=O)[nH+]o1", "proton_affinity_kcal_per_mol": 207.3}
{"substituent": "methylthio", "molecule": "CSc1cc(C(C)=O)no1", "product": "CSc1cc(C(C)=O)[nH+]o1", "proton_affinity_kcal_per_mol": 207.5}
{"substituent": "methoxy", "molecule": "COc1cc(C(C)=O)no1", "product": "COc1cc(C(C)=O)[nH+]o1", "proton_affinity_kcal_per_mol": 207.9}
{"substituent": "acetamido", "molecule": "CC(=O)Nc1cc(C(C)=O)no1", "product": "CC(=O)Nc1cc(C(C)=O)[nH+]o1", "proton_affinity_kcal_per_mol": 209.4}

{"substituent": "formyl", "molecule": "O=Cc1cc(Cc2ccccc2)n[nH]1", "product": "O=Cc1cc(Cc2ccccc2)[nH+][nH]1", "proton_affinity_kcal_per_mol": 216.2}
{"substituent": "acetyl", "molecule": "CC(=O)c1cc(Cc2ccccc2)n[nH]1", "product": "CC(=O)c1cc(Cc2ccccc2)[nH+][nH]1", "proton_affinity_kcal_per_mol": 219.7}
{"substituent": "carbamoyl", "molecule": "NC(=O)c1cc(Cc2ccccc2)n[nH]1", "product": "NC(=O)c1cc(Cc2ccccc2)[nH+][nH]1", "proton_affinity_kcal_per_mol": 220.9}
{"substituent": "ethynyl", "molecule": "C#Cc1cc(Cc2ccccc2)n[nH]1", "product": "C#Cc1cc(Cc2ccccc2)[nH+][nH]1", "proton_affinity_kcal_per_mol": 221.5}
{"substituent": "H", "molecule": "c1ccc(Cc2cc[nH]n2)cc1", "product": "c1ccc(Cc2cc[nH][nH+]2)cc1", "proton_affinity_kcal_per_mol": 223.0}
{"substituent": "methylthio", "molecule": "CSc1cc(Cc2ccccc2)n[nH]1", "product": "CSc1cc(Cc2ccccc2)[nH+][nH]1", "proton_affinity_kcal_per_mol": 226.1}
{"substituent": "phenyl", "molecule": "c1ccc(Cc2cc(-c3ccccc3)[nH]n2)cc1", "product": "c1ccc(Cc2cc(-c3ccccc3)[nH][nH+]2)cc1", "proton_affinity_kcal_per_mol": 228.1}
{"substituent": "ethyl", "molecule": "CCc1cc(Cc2ccccc2)n[nH]1", "product": "CCc1cc(Cc2ccccc2)[nH+][nH]1", "proton_affinity_kcal_per_mol": 228.6}